**Calculated isomers (isolated molecules, 298.15 K)**

**C7H15NO (±0.018 eV)**

| isomer | relative enthalpy (eV) |
| --- | --- |
| CCC/N=C(\CC)OC | 0.118 |
| NCC[C@@H](O)CC1CC1 | 0.569 |
| CO/C(C)=N/CC(C)C | 0.000 |
| CCC/C(=N\CC)OC | 0.122 |
| COC/C=C/CN(C)C | 1.380 |

**C6H13N3O (±0.009 eV)**

| isomer | relative enthalpy (eV) |
| --- | --- |
| CN(C)[C@@]1(N)CO[C@H]2N[C@H]21 | 0.022 |
| CN(C)[C@@]1(N)CO[C@@H]2N[C@@H]21 | 0.000 |

**C9H12FNO2 (±0.02 eV)**

| isomer | relative enthalpy (eV) |
| --- | --- |
| CC(=O)[C@@]1(C)C[C@H](F)C[C@H](C#N)O1 | 0.000 |
| CCOc1cc(F)c(C)cc1NO | 1.390 |
| COC(=O)C[C@@H]1CCN(C#CF)C1 | 2.559 |

**C10H18N2O2 (±0.01 eV)**

| isomer | relative enthalpy (eV) |
| --- | --- |
| O=[N+]([O-])[C@@H]1C[C@@H]2CCCC[C@H]2CCN1 | 0.000 |
| O=[N+]([O-])[C@@H]1C[C@H]2CCCC[C@@H]2CCN1 | 0.147 |
| O=[N+]([O-])[C@@H]1C[C@H]2CCCC[C@H]2CCN1 | 0.229 |
| O=[N+]([O-])[C@@H]1C[C@@H]2CCCC[C@@H]2CCN1 | 0.265 |

**C9H14O2S (±0.01 eV)**

| isomer | relative enthalpy (eV) |
| --- | --- |
| C#C[C@@H]1CCCC[C@H]1S(C)(=O)=O | 0.018 |
| C#C[C@@H]1CCCC[C@@H]1S(C)(=O)=O | 0.000 |

**C9H12N2O4 (±0.011 eV)**

| isomer | relative enthalpy (eV) |
| --- | --- |
| O=C(O)[C@@H]1CCC[C@@H](Oc2ncon2)C1 | 0.000 |
| O=C(O)[C@@H]1CCC[C@H](Oc2ncon2)C1 | 0.004 |